**Enthalpies of isomers of C8H12O2, computed (isolated molecules, 298.15 K, ±0.5 kcal/mol)**

isomer	enthalpy above the lowest of these (kcal/mol)
CC#CCC(=O)CCCO	30.6
C=C(C)CC(=O)C[C@@H]1CO1	31.0
C=CCC(=O)/C=C(\O)CC	2.7
C=C/C(O)=C/C(=O)CCC	0.0